## Electron affinities of radicals (computed, isolated molecules, 298.15 K, machine-learned potential, ±0.5 kcal/mol)

radical: anion; electron affinity (kcal/mol)
[CH2]C(=O)OCC(C)C=C: C=CC(C)COC([CH2-])=O; 42.7